Calculated isomers (gas phase, 298.15 K, ±0.01 eV)

C8H16N2O2:

| isomer | enthalpy above the lowest of these (eV) |
| --- | --- |
| COC(=O)[C@H]1CCC[C@@H](CN)N1 | 0.000 |
| COC(=O)[C@H]1CCC[C@H](CN)N1 | 0.041 |

C10H20O:

| isomer | enthalpy above the lowest of these (eV) |
| --- | --- |
| CC(C)[C@H]1CO[C@@H](C(C)C)C1 | 0.000 |
| CC(C)[C@H]1CO[C@H](C(C)C)C1 | 0.003 |

C11H13BO3:

| isomer | enthalpy above the lowest of these (eV) |
| --- | --- |
| O=C(/C=C/Cc1ccccc1)CB(O)O | 0.000 |
| O=C(/C=C\Cc1ccccc1)CB(O)O | 0.091 |